Computed proton affinities (gas phase, 298.15 K, ±0.5 kcal/mol)

**O=C(Cc1ccco1)C(=O)CC(F)(F)F**

ion formed,atom,proton affinity (kcal/mol)
O=C(CC(F)(F)F)C(=[OH+])Cc1ccco1,O,188.8
O=C(Cc1ccco1)C(=[OH+])CC(F)(F)F,O,187.4

**CN(C)c1cscc1C1CC1**

ion formed,atom,proton affinity (kcal/mol)
C[NH+](C)c1cscc1C1CC1,N,227.8

**CSC(=O)COC(F)(F)F**

ion formed,atom,proton affinity (kcal/mol)
CSC(=[OH+])COC(F)(F)F,O,193.9
C[SH+]C(=O)COC(F)(F)F,S,182.0

**COC(N)(CC=O)OC**

ion formed,atom,proton affinity (kcal/mol)
COC([NH3+])(CC=O)OC,N,221.9
COC(N)(CC=O)[OH+]C,O,208.9

**CC(CC#N)c1ccccc1**

ion formed,atom,proton affinity (kcal/mol)
CC(CC#[NH+])c1ccccc1,N,194.9

**N#Cc1cc(C(F)(F)F)nc([N+](=O)[O-])n1**

ion formed,atom,proton affinity (kcal/mol)
N#Cc1cc(C(F)(F)F)[nH+]c([N+](=O)[O-])n1,N,182.4
N#Cc1cc(C(F)(F)F)nc([N+](=O)[O-])[nH+]1,N,181.7
[NH+]#Cc1cc(C(F)(F)F)nc([N+](=O)[O-])n1,N,169.6